Calculated conformers of CC[C@@H](C)c1sncc1[N+](=O)[O-] (gas phase, atoms numbered as in the SMILES, hydrogens last, from a machine-learned potential, ±0.4 kJ/mol)

| conformer | shape | relative energy (kJ/mol) |
| --- | --- | --- |
| 1 | C1-C2-C3-C4 170°; C2-C3-C5-S6 -32°; C8-C9-N10-O11 -170° | 0.0 |
| 2 | C1-C2-C3-C4 68°; C2-C3-C5-S6 -99°; C8-C9-N10-O11 -5° | 0.4 |
| 3 | C1-C2-C3-C4 -62°; C2-C3-C5-S6 -103°; C8-C9-N10-O11 -179° | 1.5 |
| 4 | C1-C2-C3-C4 176°; C2-C3-C5-S6 116°; C8-C9-N10-O11 0° | 5.5 |